Heats of reaction, computed (isolated molecules, 298.15 K, machine-learned potential, ±0.7 kcal/mol)

reaction	type	reaction enthalpy (kcal/mol)	ΔG (kcal/mol)
O=P(O)(O)OCC(O)(Cl)c1ccc(Cl)cc1 + hydrogen chloride, Cl = O=P(O)(O)OCC(O)c1ccc(Cl)cc1 + chlorine, ClCl	reverse of the chlorination of a saturated carbon	33.3	32.0
N#Cc1cccc(NCC(Br)CBr)c1 = C=CCNc1cccc(C#N)c1 + bromine, BrBr	reverse of the addition of bromine to the C=C bond	30.5	18.3
ethane, CC + O=COc1csc(O)n1 = CC(=O)Oc1csc(O)n1 + methane, C	reverse of the exchange of groups with methane	-10.3	-10.1
ethane, CC + CC1=CC2C=CCC1C2 = CCC1=CC2C=CCC1C2 + methane, C	reverse of the exchange of groups with methane	-2.7	-1.8
CS(=O)(=O)CNC(=O)NC(Cl)Br + hydrogen chloride, Cl = CS(=O)(=O)CNC(=O)NCBr + chlorine, ClCl	reverse of the chlorination of a saturated carbon	24.4	23.7
CC(C)(Cl)c1ccc2c(Cl)c[nH]c2c1 + hydrogen chloride, Cl = CC(C)c1ccc2c(Cl)c[nH]c2c1 + chlorine, ClCl	reverse of the chlorination of a saturated carbon	31.2	29.9
COc1cc(NCC2CCNCN2)ccc1C + fluoroform, FC(F)F = COc1cc(NCC2CCNCN2)ccc1C(F)(F)F + methane, C	reverse of the exchange of groups with methane	-7.8	-5.8
Cc1ncnnc1C(F)Cl + hydrogen chloride, Cl = Cc1ncnnc1CF + chlorine, ClCl	reverse of the chlorination of a saturated carbon	29.2	28.4